**Computed bond dissociation enthalpies (gas phase, 298.15 K, ±2 kJ/mol)**

Nc1ccncc1:

| bond | radicals formed | bond dissociation enthalpy (kJ/mol) |
| --- | --- | --- |
| N-H | [NH]c1ccncc1 + [H] | 401.0 |
| C-N | [NH2] + [c]1ccncc1 | 443.0 |
| C-H | Nc1c[c]ncc1 + [H] | 448.6 |
| C-H | Nc1[c]cncc1 + [H] | 475.8 |

COCCOC=CC(C)(C)C:

| bond | radicals formed | bond dissociation enthalpy (kJ/mol) |
| --- | --- | --- |
| C-O | [CH2]COC + CC(C)(C)C=C[O] | 263.1 |
| C-C | COCCOC=C[C](C)C + [CH3] | 307.6 |
| C-O | [CH3] + CC(C)(C)C=COCC[O] | 349.3 |
| C-C | [CH2]OC + [CH2]OC=CC(C)(C)C | 353.3 |
| C-O | C[O] + [CH2]COC=CC(C)(C)C | 359.9 |
| C-H | CO[CH]COC=CC(C)(C)C + [H] | 396.7 |
| C-H | [CH2]OCCOC=CC(C)(C)C + [H] | 403.7 |
| C-H | COC[CH]OC=CC(C)(C)C + [H] | 403.7 |
| C-C | [CH]=COCCOC + C[C](C)C | 410.9 |
| C-O | COCC[O] + [CH]=CC(C)(C)C | 413.9 |
| C-H | [CH2]C(C)(C)C=COCCOC + [H] | 428.8 |
| C-H | COCCO[C]=CC(C)(C)C + [H] | 456.2 |
| C-H | COCCOC=[C]C(C)(C)C + [H] | 457.8 |